One bond to hydrogen stretched or pressed: calculated positions (pm) and forces (nN, ±0.014); atoms in the order of the SMILES, hydrogens last

molecule	bond	relaxed length (pm)	length (pm)	force on H, away from its neighbour (nN)	energy above the relaxed shape (zJ)
COC[C@H](Br)CCC(=O)O	C4–H16	108.7	119.5	-4.313	26

COC[C@H](Br)CCC(=O)O

atom x y z Fx Fy Fz
C1 205.4 294.7 -3.5 -0.004 -0.021 -0.053
O2 107.7 198.9 30.0 -0.009 0.008 0.055
C3 63.4 128.8 -83.2 -0.035 -0.087 -0.182
C4 -46.2 32.7 -44.1 -1.147 -2.087 -3.148
Br5 -207.7 133.8 2.7 0.028 -0.026 -0.012
C6 -6.2 -58.2 70.6 -0.020 -0.079 -0.169
C7 -107.6 -166.3 103.2 -0.003 -0.042 0.014
C8 -122.1 -268.4 -6.1 0.056 0.046 -0.061
O9 -58.4 -272.1 -108.4 -0.031 -0.064 0.052
O10 -216.6 -359.7 23.4 -0.016 0.015 0.043
H11 293.4 247.3 -48.2 -0.011 0.010 0.009
H12 165.7 368.4 -73.9 0.000 -0.003 0.003
H13 234.5 344.8 88.3 0.006 0.004 0.028
H14 27.4 197.9 -160.0 0.005 0.003 -0.003
H15 145.8 69.9 -126.1 -0.004 0.008 0.014
H16 -77.8 -31.0 -140.2 1.230 2.295 3.440
H17 88.6 -104.9 42.4 -0.022 0.008 0.009
H18 12.5 2.7 158.8 -0.015 0.031 -0.006
H19 -206.0 -123.7 123.0 -0.013 0.001 0.001
H20 -79.0 -220.1 193.7 0.002 0.002 -0.004
H21 -219.3 -421.1 -51.0 0.003 -0.023 -0.029